Computed tautomers (gas phase, 298.15 K, ±0.4 kcal/mol)

tautomer A: tautomer B | ΔH (A to B) (kcal/mol) | ΔG (A to B) (kcal/mol)
- N=CC=C=[N+]([O-])O: N=CC=C[N+](=O)[O-] | -39.7 | -39.0
- N=C(O)C=CC=NF: NC(=O)C=CC=NF | -10.6 | -11.7
- N=C(O)N=CC=CN: NC=CC=NC(N)=O | -14.6 | -15.1
- N=CCC=NC(=N)O: NC=CC=NC(N)=O | -26.1 | -25.7
- N=CC=CNC(=N)O: NC=CC=NC(N)=O | -14.4 | -15.0
- N=CC=CN=C(N)O: NC=CC=NC(N)=O | -18.7 | -18.5
- N=C1C=CC(C=CC=NC=O)C=C1: Nc1ccc(C=CC=NC=O)cc1 | -30.9 | -30.7
- N=C1C=CC(=CC=CNC=O)C=C1: Nc1ccc(C=CC=NC=O)cc1 | -9.4 | -9.7
- N=C1C=CC(C=CC=NC=O)=CC1: Nc1ccc(C=CC=NC=O)cc1 | -27.3 | -26.8
- N=C1C=CC(=CC=CN=CO)C=C1: Nc1ccc(C=CC=NC=O)cc1 | -19.6 | -20.0
- N=C1C=CC(=CC=CNCO)C=C1: Nc1ccc(C=CC=NCO)cc1 | -17.1 | -17.5
- N=C1C=CC(C=CC=NCO)=CC1: Nc1ccc(C=CC=NCO)cc1 | -26.9 | -26.5
- N=C1C=CC(=CCC=NCO)C=C1: Nc1ccc(C=CC=NCO)cc1 | -23.4 | -23.6
- N=C1C=CC(=CCC=NCl)C=C1: Nc1ccc(C=CC=NCl)cc1 | -23.9 | -24.1
- N=C1C=CC(C=CC=NCl)=CC1: Nc1ccc(C=CC=NCl)cc1 | -27.2 | -26.9
- N=C1C=CC(=CC=CNCl)C=C1: Nc1ccc(C=CC=NCl)cc1 | -26.5 | -26.7
- S=CC=CNCCl: SC=CC=NCCl | 4.3 | 4.4
- S=CCC=NCCl: SC=CC=NCCl | -9.4 | -8.4
- C=C(O)OC=CC=O: CC(=O)OC=CC=O | -26.0 | -26.5
- C=C(O)C=CCBr: CC(=O)C=CCBr | -9.5 | -10.0
- CC(=O)C=CCCBr: CC(=O)CC=CCBr | 1.6 | 0.9
- CC(O)=CC=CCBr: CC(=O)CC=CCBr | -5.5 | -6.2
- C=C(O)CC=CCBr: CC(=O)CC=CCBr | -11.3 | -12.3
- C=C(O)C=CCCBr: CC(=O)CC=CCBr | -8.5 | -9.4
- C=C(O)NC=CCBr: CC(=O)NC=CCBr | -23.4 | -24.1
- CC(=O)N=CCCBr: CC(=O)NC=CCBr | -7.4 | -7.1
- C=C(O)N=CCCBr: CC(=O)NC=CCBr | -23.2 | -24.0
- CC(O)=NC=CCBr: CC(=O)NC=CCBr | -12.3 | -12.3